Heats of reaction (calculated, gas phase, 298.15 K, machine-learned potential, ±3 kJ/mol)

reaction	type	reaction enthalpy (kJ/mol)	ΔG (kJ/mol)
CCCC(C)N(C)C + ClCl = CCC(Cl)C(C)N(C)C + Cl	chlorination of a saturated carbon	-131.1	-127.5
CCCC(C)N(C)C + C = CC(C)N(C)C + CCC	exchange of groups with methane	10.8	3.2
CCCC(C)N(C)C + ClCl = CC(Cl)CC(C)N(C)C + Cl	chlorination of a saturated carbon	-138.9	-136.0
CCCC(C)O + C = CCCC + CCO	exchange of groups with methane	27.7	20.6
CCCC(C)O + ClCl = CCC(Cl)C(C)O + Cl	chlorination of a saturated carbon	-136.0	-131.5
CCCC(C)O = CC=CCC + O	loss of water	42.0	-5.4
CCCC(C)O = C=CCCC + O	loss of water	51.5	4.6
CCCC(C)ON=O + ClCl = CC(Cl)CC(C)ON=O + Cl	chlorination of a saturated carbon	-134.5	-130.1
CCCC(C)ON=O + C = CC(C)ON=O + CCC	exchange of groups with methane	11.8	5.1
CCCC(C)ON=O + O = CCCC(C)O + O=NO	hydrolysis of the nitrite	25.0	20.8
CCCC(C)ON=O + C = CC + CCCCON=O	exchange of groups with methane	27.8	23.8
CCCC(C)S + C = CCCC + CCS	exchange of groups with methane	19.8	12.8
CCCC(C)S + ClCl = CCC(Cl)C(C)S + Cl	chlorination of a saturated carbon	-132.0	-127.2
CCCC(C)S + C = CC(C)S + CCC	exchange of groups with methane	11.4	5.7
CCCC(C)S + ClCl = CC(S)CC(C)Cl + Cl	chlorination of a saturated carbon	-136.6	-132.1
CCCC(C)S(C)(=O)=O + C = CC + CCCCS(C)(=O)=O	exchange of groups with methane	17.3	11.8
CCCC(C)S(C)(=O)=O + ClCl = CCCC(CCl)S(C)(=O)=O + Cl	chlorination of a saturated carbon	-109.7	-106.7
CCCC(C)S(C)(=O)=O + ClCl = CC(CCCCl)S(C)(=O)=O + Cl	chlorination of a saturated carbon	-121.5	-115.3
CCCC(C)S(C)(=O)=O + C = CCCC + CCS(C)(=O)=O	exchange of groups with methane	17.4	9.2
CCCC(C)[N+](=O)[O-] + 3 [H][H] = CCCC(C)N + 2 O	reduction of the nitro group with hydrogen	-423.9	-409.1
CCCC(C)[N+](=O)[O-] + ClCl = CC(CCCCl)[N+](=O)[O-] + Cl	chlorination of a saturated carbon	-121.8	-117.3
CCCC(C)[N+](=O)[O-] + ClCl = CCCC(C)(Cl)[N+](=O)[O-] + Cl	chlorination of a saturated carbon	-108.9	-104.4
CCCC(C)[N+](=O)[O-] + C = CC + CCCC[N+](=O)[O-]	exchange of groups with methane	26.1	22.0
COC(=O)C(C)CCO + C = CCC(C)C(=O)OC + CO	exchange of groups with methane	27.2	15.5
COC(=O)C(C)CCO = C=CC(C)C(=O)OC + O	loss of water	43.8	-5.7
COC(=O)C(C)CCO + ClCl = CC(CCO)C(=O)OCCl + Cl	chlorination of a saturated carbon	-113.4	-114.6
COC(=O)C(C)CCO = COC(=O)C(C)CC=O + [H][H]	loss of hydrogen from the alcohol	70.0	30.7
COC(=O)C(C)CF + C = CF + COC(=O)C(C)C	exchange of groups with methane	21.7	16.3
COC(=O)C(C)CF + ClCl = CC(CF)C(=O)OCCl + Cl	chlorination of a saturated carbon	-118.7	-115.9
COC(=O)C(C)CF + ClCl = COC(=O)C(C)(Cl)CF + Cl	chlorination of a saturated carbon	-115.5	-111.1
COC(=O)C(C)CF + O = CC(CF)C(=O)O + CO	hydrolysis of the C(=O)-O bond	21.2	15.9
COC(=O)C(C)CSC + C = COC=O + CSCC(C)C	exchange of groups with methane	38.1	29.2
COC(=O)C(C)CSC + OO = COC(=O)C(C)CS(C)=O + O	oxidation of the sulfur atom with hydrogen peroxide	-219.4	-213.5
COC(=O)C(C)CSC + ClCl = COC(=O)C(C)CSCCl + Cl	chlorination of a saturated carbon	-117.1	-112.8
COC(=O)C(C)CSC + O = CO + CSCC(C)C(=O)O	hydrolysis of the C(=O)-O bond	22.5	16.7
COC(=O)CC(C)C=O + NO = COC(=O)CC(C)C=NO + O	oxime formation	-51.3	-44.6
COC(=O)CC(C)C=O + O = CC(C=O)CC(=O)O + CO	hydrolysis of the C(=O)-O bond	21.0	15.8
COC(=O)CC(C)C=O + CN = CN=CC(C)CC(=O)OC + O	imine formation with methylamine	-22.1	-15.3
COC(=O)CC(C)C=O + CO = COC(=O)CC(C)C(O)OC	addition of methanol to the carbonyl group	-48.1	9.1
COC(=O)CC(C)OC + ClCl = COC(=O)C(Cl)C(C)OC + Cl	chlorination of a saturated carbon	-109.0	-106.3
COC(=O)CC(C)OC + C = CCC(C)OC + COC=O	exchange of groups with methane	40.6	31.3
COC(=O)CC(C)OC + O = CO + COC(C)CC(=O)O	hydrolysis of the C(=O)-O bond	20.8	15.2
COC(=O)CC(C)OC + C = CC + COCCC(=O)OC	exchange of groups with methane	25.2	21.2
COC(=O)CC(C)S + ClCl = COC(=O)C(Cl)C(C)S + Cl	chlorination of a saturated carbon	-110.9	-108.1
COC(=O)CC(C)S + C = CC(C)S + COC(C)=O	exchange of groups with methane	12.9	0.3
COC(=O)CC(C)S + C = CC + COC(=O)CCS	exchange of groups with methane	18.9	14.8
COC(=O)CC(C)S + O = CC(S)CC(=O)O + CO	hydrolysis of the C(=O)-O bond	21.0	15.8